Conformers of CC#CCNC(=O)CF (calculated, isolated molecules, atoms numbered as in the SMILES, hydrogens last, from a machine-learned potential, ±0.1 kcal/mol):

conformer  shape                                                ΔE (kcal/mol)
1          C3-C4-N5-C6 -168°; C4-N5-C6-O7 0°; N5-C6-C8-F9 1°    0.00
2          C3-C4-N5-C6 -156°; C4-N5-C6-O7 -1°; N5-C6-C8-F9 1°   0.04
3          C3-C4-N5-C6 -129°; C4-N5-C6-O7 -3°; N5-C6-C8-F9 -1°  0.13
4          C3-C4-N5-C6 170°; C4-N5-C6-O7 1°; N5-C6-C8-F9 -153°  5.23